Enthalpies of homolysis of C#CC1CCN(OC)CC1, calculated (gas phase, 298.15 K, ±0.5 kcal/mol)

| bond | radicals formed | enthalpy of homolysis (kcal/mol) |
| --- | --- | --- |
| C-O | C#CC1CCN([O])CC1 + [CH3] | 54.3 |
| N-O | C#CC1CC[N]CC1 + C[O] | 55.8 |
| C-H | C#C[C]1CCN(OC)CC1 + [H] | 87.7 |
| C-H | C#CC1C[CH]N(OC)CC1 + [H] | 95.0 |
| C-H | C#CC1CCN(O[CH2])CC1 + [H] | 96.6 |
| C-H | C#CC1[CH]CN(OC)CC1 + [H] | 101.3 |
| C-C | [C]#C + CON1CC[CH]CC1 | 124.5 |
| C-H | [C]#CC1CCN(OC)CC1 + [H] | 133.2 |